# Computed effects of one substituent (gas phase, 298.15 K, ±0.02 eV)

## Bond dissociation enthalpy

substituent,molecule,product,bond dissociation enthalpy (eV)
2-thienyl,C#CCC(C)OC(=O)Cc1cccs1,C#CCC(C)O[C]=O + [CH2]c1cccs1,3.361
formyl,C#CCC(C)OC(=O)CC=O,C#CCC(C)O[C]=O + [CH2]C=O,3.665
methylthio,C#CCC(C)OC(=O)CSC,C#CCC(C)O[C]=O + [CH2]SC,3.675
acetoxy,C#CCC(C)OC(=O)COC(C)=O,C#CCC(C)O[C]=O + [CH2]OC(C)=O,3.937
dihydroxyboryl,C#CCC(C)OC(=O)CB(O)O,C#CCC(C)O[C]=O + [CH2]B(O)O,4.081
H,C#CCC(C)OC(C)=O,C#CCC(C)O[C]=O + [CH3],4.082

substituent,molecule,product,bond dissociation enthalpy (eV)
amino,CSC(C)(C)CN,[CH2]C(C)(CN)SC + [H],4.355
H,CSC(C)(C)C,[CH2]C(C)(C)SC + [H],4.356
hydroxy,CSC(C)(C)CO,[CH2]C(C)(CO)SC + [H],4.362
formyl,CSC(C)(C)CC=O,[CH2]C(C)(CC=O)SC + [H],4.365
dimethylamino,CSC(C)(C)CN(C)C,[CH2]C(C)(CN(C)C)SC + [H],4.365
aminomethyl,CSC(C)(C)CCN,[CH2]C(C)(CCN)SC + [H],4.365
vinyl,C=CCC(C)(C)SC,[CH2]C(C)(CC=C)SC + [H],4.366
methylthio,CSCC(C)(C)SC,[CH2]C(C)(CSC)SC + [H],4.370
bromo,CSC(C)(C)CBr,[CH2]C(C)(CBr)SC + [H],4.370
chloro,CSC(C)(C)CCl,[CH2]C(C)(CCl)SC + [H],4.375
fluoro,CSC(C)(C)CF,[CH2]C(C)(CF)SC + [H],4.384
cyano,CSC(C)(C)CC#N,[CH2]C(C)(CC#N)SC + [H],4.398

## Proton affinity

substituent,molecule,product,proton affinity (eV)
ethynyl,C#CCOC(=O)COS(C)(=O)=O,C#CCOC(=[OH+])COS(C)(=O)=O,8.764
H,COC(=O)COS(C)(=O)=O,COC(=[OH+])COS(C)(=O)=O,8.782
vinyl,C=CCOC(=O)COS(C)(=O)=O,C=CCOC(=[OH+])COS(C)(=O)=O,8.885
methoxy,COCOC(=O)COS(C)(=O)=O,COCOC(=[OH+])COS(C)(=O)=O,8.894
benzyl,CS(=O)(=O)OCC(=O)OCCc1ccccc1,CS(=O)(=O)OCC(=[OH+])OCCc1ccccc1,8.895
hydroxymethyl,CS(=O)(=O)OCC(=O)OCCO,CS(=O)(=O)OCC(=[OH+])OCCO,8.902
acetyl,CC(=O)COC(=O)COS(C)(=O)=O,CC(=O)COC(=[OH+])COS(C)(=O)=O,8.903
cyclopropyl,CS(=O)(=O)OCC(=O)OCC1CC1,CS(=O)(=O)OCC(=[OH+])OCC1CC1,8.939